Geometry and vibrations, computed (isolated molecules, Å, at the energy minimum)

C=CC[C@H]1C[C@H](S(N)(=O)=O)[C@@H](C(=O)N[C@@H]2CCON2)C1, C12H21N3O4S:

41
C=CC[C@H]1C[C@H](S(N)(=O)=O)[C@@H](C(=O)N[C@@H]2CCON2)C1 C12H21N3O4S
C 0.8851 1.1903 0.8690
C -1.1278 3.7147 1.1658
C 1.6011 -1.2537 0.7145
H -2.4428 4.0072 -0.5952
H 1.2774 -2.6537 -0.8846
H 1.3816 -1.1723 1.7809
S -0.7222 -0.4221 -2.1671
H -1.0532 -6.4605 0.4392
H -1.2361 0.0837 0.0233
H -1.2821 4.2752 2.0838
C 0.9005 -2.4750 0.1265
C 0.3848 -4.9221 0.3456
N 0.5798 4.7235 -0.0157
O 0.9517 1.1576 2.0863
H -1.1627 -2.6009 -0.6501
N 0.6946 2.3416 0.1736
O -2.1026 -0.7012 -2.4052
C -0.5853 -5.6210 0.9326
H -1.3216 1.6579 -2.7009
C 0.9764 -0.0557 -0.0016
C -0.5492 -2.0028 0.0214
H -1.5842 2.7346 1.2774
C 0.3695 3.5796 0.8584
H 0.3911 2.2578 -0.7886
O 0.3103 -1.1434 -2.8442
H 0.2039 1.2697 -3.2548
H 1.5463 0.1867 -0.8995
H -1.0144 -2.0366 1.0090
O -0.5266 4.5626 -0.9515
H -0.9313 -5.3716 1.9275
H 2.6832 -1.2807 0.5958
H 1.3926 4.5691 -0.6051
C 1.0701 -3.7409 0.9580
H -1.9378 5.5080 0.2210
C -0.4466 -0.5294 -0.4131
H 0.6778 -3.5679 1.9638
H 2.1388 -3.9498 1.0608
H 0.7051 -5.1989 -0.6541
H 0.9929 3.6564 1.7437
N -0.4522 1.1857 -2.4890
C -1.6358 4.4981 -0.0576

Vibrational wavenumbers, cm⁻¹: 13, 31, 39, 49, 57, 66, 80, 86, 97, 129, 156, 187, 213, 216, 231, 262, 276, 300, 309, 344, 388, 412, 421, 438, 464, 482, 512, 529, 577, 618, 664, 689, 696, 700, 714, 756, 778, 807, 827, 864, 866, 888, 904, 914, 927, 936, 939, 952, 969, 992, 995, 1002, 1021, 1029, 1060, 1080, 1084, 1089, 1102, 1119, 1125, 1143, 1156, 1175, 1188, 1213, 1230, 1246, 1250, 1256, 1266, 1276, 1283, 1289, 1310, 1322, 1327, 1332, 1345, 1355, 1370, 1375, 1390, 1403, 1412, 1429, 1460, 1487, 1491, 1496, 1510, 1519, 1550, 1594, 1695, 1743, 3018, 3035, 3048, 3054, 3055, 3066, 3070, 3079, 3090, 3112, 3117, 3123, 3137, 3141, 3145, 3148, 3235, 3493, 3513, 3525, 3620
Zero-point energy: 216.1 kcal/mol
Entropy at 298.15 K (vibrations below 60 cm^-1 counted as 60): 622.2 J/(mol K)
Rotational constants (GHz): 0.553, 0.179, 0.152

CN(C)c1nnccc1OC(=O)[C@]1(C)[C@@H](F)C[C@H](S(N)(=O)=O)[C@H]1N, C13H20FN5O4S:

44
CN(C)c1nnccc1OC(=O)[C@]1(C)[C@@H](F)C[C@H](S(N)(=O)=O)[C@H]1N C13H20FN5O4S
C -0.4742 -0.2954 3.4231
H 1.8229 -0.4215 -0.1940
C 1.4701 2.3081 0.5510
C 3.4844 1.1415 1.1584
N -1.6436 1.2666 -2.5737
C -0.9840 0.3118 -1.6881
C 0.3921 -0.4079 4.5137
H -2.7721 -2.4408 -0.7774
H 1.8026 2.4147 -0.4801
H -0.2005 0.7861 -1.0976
N 1.6707 -0.0707 4.4696
F -3.3042 -1.4206 -2.4192
N 2.1690 0.4406 3.3417
C -0.3850 -0.8302 -2.5382
C -1.9879 -0.3896 -0.7306
S 1.3807 -0.8812 -2.3604
H 3.8240 1.9093 1.8566
H -0.9539 1.6229 -3.2253
C -1.0671 -2.1379 -2.1179
N 2.0256 1.0635 1.0932
N 1.5665 -1.2233 -0.7760
H -0.4596 -2.6674 -1.3842
H 0.3862 2.2830 0.5699
H -3.8707 -0.1008 0.2937
H 3.8396 1.3748 0.1564
O 1.8754 -1.9964 -3.1030
H -1.2574 -2.8032 -2.9549
H -3.7624 0.6831 -1.2860
H 1.8160 3.1693 1.1314
H 3.8938 0.1887 1.4799
O 1.8551 0.4484 -2.6095
O -1.2997 -1.8245 1.1082
C 1.4102 0.5909 2.2619
H 0.0486 -0.8009 5.4595
C -1.2948 -0.7558 0.5723
H -0.5445 -0.6172 -3.5954
H -1.9680 2.0671 -2.0446
O -0.6835 0.3536 1.1088
C -3.2143 0.4520 -0.3780
C -2.3508 -1.6957 -1.4478
C 0.0530 0.2028 2.2641
H 2.1141 -2.0574 -0.6290
H -1.5017 -0.6178 3.4820
H -2.9204 1.3776 0.1155

Vibrational wavenumbers, cm⁻¹: 28, 45, 57, 64, 71, 103, 115, 126, 132, 145, 151, 176, 185, 202, 218, 235, 254, 261, 281, 286, 299, 305, 306, 326, 341, 352, 356, 396, 404, 412, 432, 458, 487, 493, 498, 547, 565, 575, 591, 606, 621, 670, 706, 735, 754, 773, 804, 818, 829, 852, 882, 888, 913, 918, 934, 967, 971, 975, 987, 1033, 1056, 1066, 1076, 1087, 1104, 1116, 1122, 1125, 1131, 1153, 1169, 1184, 1188, 1200, 1214, 1231, 1233, 1252, 1258, 1279, 1290, 1314, 1331, 1342, 1343, 1376, 1394, 1400, 1403, 1412, 1418, 1448, 1461, 1477, 1490, 1495, 1503, 1505, 1514, 1516, 1531, 1591, 1619, 1633, 1664, 1817, 3008, 3030, 3046, 3076, 3082, 3090, 3103, 3109, 3118, 3119, 3149, 3153, 3161, 3169, 3202, 3230, 3304, 3488, 3570, 3620
Zero-point energy: 220.5 kcal/mol
Entropy at 298.15 K (vibrations below 60 cm^-1 counted as 60): 661.3 J/(mol K)
Rotational constants (GHz): 0.339, 0.195, 0.153

CN(C)c1nnccc1OC(=O)[C@]1(C)[C@@H](F)C[C@@H](S(N)(=O)=O)[C@H]1N, C13H20FN5O4S:

44
CN(C)c1nnccc1OC(=O)[C@]1(C)[C@@H](F)C[C@@H](S(N)(=O)=O)[C@H]1N C13H20FN5O4S
O -1.0355 -1.0333 -3.1307
H 1.9858 -2.3197 1.4400
O -0.6788 1.4058 -3.5184
N 1.0680 -0.2216 -4.1829
O 0.0679 -0.6093 1.8627
C -0.8923 0.0431 2.6188
H 3.1399 1.2640 0.2442
H 0.0516 -0.2951 4.5038
H -1.7707 0.9911 5.7027
N -2.7740 1.4768 4.0002
H -2.7130 2.5310 0.3180
H 3.3216 -2.0713 0.3164
N -2.1355 0.5412 0.5958
C 1.7795 1.1894 -1.4854
H -4.0599 1.3889 0.2553
H 0.0686 -1.5487 -0.4659
C 0.9556 0.2318 1.2477
H 2.3162 1.2339 -2.4311
H 0.9478 -1.1270 -4.6133
C 2.6506 -1.5750 1.0085
N 1.6601 -2.0516 -1.6583
H 1.0238 -2.4835 -2.3138
H -2.8969 1.4666 -1.0909
C -0.7839 0.1380 3.9740
H 1.4949 2.1971 -1.1979
H -2.3633 -0.8976 -0.9116
C -2.5026 -0.8110 0.1648
H -0.2764 0.6985 -0.9865
N -2.8833 1.3517 2.6731
C -1.7824 0.8676 4.6293
C -1.9962 0.6459 1.9839
S -0.1793 0.1155 -3.1616
C 0.9507 -1.0625 -0.8725
C 1.8443 -0.5145 0.2709
H -1.8755 -1.5468 0.6619
C -3.0105 1.5394 -0.0100
H 2.4287 -1.6438 -2.1734
H -3.5500 -1.0251 0.4053
F 3.7454 -0.0974 -1.0973
H 3.2355 -1.1192 1.8079
H 1.1791 0.5158 -4.8645
C 0.5513 0.2661 -1.5596
C 2.6941 0.5482 -0.4401
O 0.9992 1.4067 1.4805

Vibrational wavenumbers, cm⁻¹: 24, 39, 50, 61, 65, 76, 114, 116, 130, 142, 154, 172, 189, 203, 218, 226, 236, 252, 256, 281, 287, 292, 302, 327, 336, 347, 354, 382, 401, 410, 431, 443, 475, 495, 508, 549, 556, 568, 604, 616, 623, 655, 670, 736, 752, 770, 775, 818, 823, 851, 858, 880, 892, 903, 924, 960, 970, 974, 990, 1038, 1044, 1052, 1069, 1076, 1092, 1109, 1120, 1128, 1147, 1166, 1176, 1179, 1187, 1189, 1205, 1220, 1243, 1249, 1273, 1276, 1286, 1322, 1325, 1340, 1351, 1359, 1387, 1395, 1406, 1415, 1444, 1452, 1459, 1478, 1488, 1494, 1498, 1502, 1506, 1513, 1538, 1587, 1595, 1644, 1663, 1803, 2996, 3021, 3028, 3051, 3089, 3095, 3099, 3130, 3131, 3135, 3143, 3150, 3151, 3173, 3199, 3217, 3514, 3534, 3607, 3646
Zero-point energy: 220.3 kcal/mol
Entropy at 298.15 K (vibrations below 60 cm^-1 counted as 60): 669.9 J/(mol K)
Rotational constants (GHz): 0.373, 0.179, 0.140

C=CN1C[C@H](NC(C)=O)CC1=O, C8H12N2O2:

24
C=CN1C[C@H](NC(C)=O)CC1=O C8H12N2O2
H -1.5878 -2.7394 2.1316
H -0.9183 -0.0584 -2.6245
C 1.0352 0.4269 -1.8248
C 3.0550 1.0517 1.1614
C 2.6742 0.6842 -0.0641
H -1.0869 -1.4636 -0.7836
O -2.2070 -0.0763 1.8021
C 0.2310 1.1390 0.2799
H 0.2464 0.6864 1.2682
C -0.9753 0.6516 -0.5361
O 1.8061 0.0697 -2.6878
C -0.4561 0.6745 -1.9676
H -2.0521 -3.0691 0.4531
H 4.0973 0.9963 1.4290
H -1.8367 1.2925 -0.3690
N 1.3627 0.7060 -0.5191
C -1.9341 -0.9693 1.0183
H 0.2266 2.2262 0.3933
N -1.3359 -0.7058 -0.1742
C -2.2236 -2.4195 1.3086
H -3.2572 -2.5081 1.6318
H 2.3576 1.4075 1.9049
H -0.5905 1.6592 -2.4162
H 3.3694 0.3379 -0.8152

Vibrational wavenumbers, cm⁻¹: 39, 54, 63, 77, 124, 163, 192, 212, 241, 318, 353, 367, 427, 467, 561, 572, 612, 629, 664, 709, 728, 822, 865, 898, 912, 960, 1009, 1015, 1031, 1042, 1046, 1061, 1092, 1122, 1197, 1246, 1273, 1283, 1305, 1317, 1323, 1368, 1394, 1410, 1420, 1469, 1474, 1480, 1495, 1526, 1544, 1690, 1744, 1782, 3035, 3059, 3072, 3116, 3124, 3133, 3141, 3154, 3172, 3213, 3268, 3651
Zero-point energy: 124.8 kcal/mol
Entropy at 298.15 K (vibrations below 60 cm^-1 counted as 60): 463.3 J/(mol K)
Rotational constants (GHz): 1.455, 0.609, 0.511

O/N=C/C#CNNc1nc[nH]c1O, C6H7N5O2:

20
O/N=C/C#CNNc1nc[nH]c1O C6H7N5O2
N 2.3509 2.8683 1.7780
C -0.9916 -0.9258 -1.6771
O 0.1089 -0.7142 -2.4150
H 3.1972 4.5100 1.9925
N -2.2128 -0.5109 -2.1160
N -0.1876 -2.0400 0.3562
H 3.3421 1.6343 0.4648
C -3.1180 -0.8570 -1.1452
H 0.8566 -1.0121 -1.8846
N -0.0135 -1.2812 1.5642
C 0.8060 -0.2215 1.4008
O 3.4064 3.7354 1.4666
N -2.5438 -1.4597 -0.1388
C -1.2031 -1.5192 -0.4680
C 1.5631 0.7149 1.2905
H -0.9060 -1.0239 1.9722
H -0.3908 -2.9855 0.6484
H -4.1674 -0.6439 -1.2422
H -2.3943 -0.0371 -2.9817
C 2.4974 1.7691 1.1344

Vibrational wavenumbers, cm⁻¹: 21, 27, 41, 86, 101, 168, 174, 269, 282, 358, 372, 384, 398, 433, 440, 497, 498, 534, 593, 632, 675, 703, 725, 798, 815, 880, 936, 953, 965, 988, 1076, 1092, 1140, 1219, 1278, 1291, 1299, 1344, 1419, 1448, 1450, 1500, 1515, 1568, 1648, 1701, 2307, 3131, 3269, 3490, 3550, 3675, 3791, 3846
Zero-point energy: 91.2 kcal/mol
Entropy at 298.15 K (vibrations below 60 cm^-1 counted as 60): 472.8 J/(mol K)
Rotational constants (GHz): 1.488, 0.341, 0.314

Cc1ccc2ccc(S(C)(=O)=O)nc2c1, C11H11NO2S:

26
Cc1ccc2ccc(S(C)(=O)=O)nc2c1 C11H11NO2S
S 2.5677 -0.0338 -2.4941
H 0.9873 1.3025 -3.6091
C -1.5310 -0.6445 0.3261
H -3.9703 -1.5396 0.6365
C -3.6647 -1.0770 1.5719
C -2.2591 -0.5590 1.4853
H -3.7552 -1.8174 2.3665
C -0.2055 -0.1524 0.2605
C 0.3808 0.4398 1.4061
O 2.9592 -1.4079 -2.5872
C 2.3717 0.8166 0.1132
H -2.2385 0.1010 3.5437
C 1.7018 0.9277 1.3033
C 1.6912 0.1958 -0.9526
H 3.3742 1.1874 -0.0346
O 3.5615 0.9988 -2.5636
C -1.6626 0.0359 2.6297
C 1.3318 0.2776 -3.7101
C -0.3840 0.5213 2.5958
H -4.3606 -0.2689 1.7978
H 1.8302 0.1304 -4.6655
H 0.0592 0.9705 3.4746
H 2.1683 1.3913 2.1624
N 0.4698 -0.2715 -0.9165
H -1.9455 -1.0934 -0.5664
H 0.5224 -0.4311 -3.5738

Vibrational wavenumbers, cm⁻¹: 24, 69, 96, 119, 122, 180, 203, 244, 261, 273, 313, 319, 375, 418, 435, 468, 482, 511, 527, 585, 626, 631, 678, 739, 775, 792, 796, 810, 865, 904, 940, 967, 976, 983, 986, 998, 1031, 1067, 1121, 1160, 1166, 1193, 1208, 1224, 1279, 1317, 1347, 1369, 1373, 1413, 1421, 1452, 1458, 1466, 1475, 1492, 1503, 1542, 1608, 1631, 1677, 3041, 3068, 3106, 3135, 3172, 3174, 3185, 3190, 3193, 3193, 3226
Zero-point energy: 126.0 kcal/mol
Entropy at 298.15 K (vibrations below 60 cm^-1 counted as 60): 480.2 J/(mol K)
Rotational constants (GHz): 1.356, 0.302, 0.261